# Effects of one substituent (computed, gas phase, 298.15 K, from a machine-learned potential, ±0.6 kcal/mol)

## Bond dissociation enthalpy

| substituent | molecule | product | bond dissociation enthalpy (kcal/mol) |
| --- | --- | --- | --- |
| methylsulfonyl | CS(=O)(=O)[SiH2]OCS | CS(=O)(=O)[SiH2] + [O]CS | 116.2 |
| isopropyl | CC(C)[SiH2]OCS | CC(C)[SiH2] + [O]CS | 113.5 |
| acetoxy | CC(=O)O[SiH2]OCS | CC(=O)O[SiH2] + [O]CS | 121.0 |
| carboxy | O=C(O)[SiH2]OCS | O=C(O)[SiH2] + [O]CS | 113.0 |
| H | [SiH3]OCS | [SiH3] + [O]CS | 110.0 |
| hydroxy | O[SiH2]OCS | O[SiH2] + [O]CS | 121.0 |

| substituent | molecule | product | bond dissociation enthalpy (kcal/mol) |
| --- | --- | --- | --- |
| 4-fluorophenyl | CS(=O)(=O)OCCc1ccc(F)cc1 | [CH2]S(=O)(=O)OCCc1ccc(F)cc1 + [H] | 104.4 |
| H | CCOS(C)(=O)=O | [CH2]S(=O)(=O)OCC + [H] | 105.2 |
| propynyl | CC#CCCOS(C)(=O)=O | [CH2]S(=O)(=O)OCCC#CC + [H] | 105.3 |
| cyclobutyl | CS(=O)(=O)OCCC1CCC1 | [CH2]S(=O)(=O)OCCC1CCC1 + [H] | 105.2 |
| phenoxy | CS(=O)(=O)OCCOc1ccccc1 | [CH2]S(=O)(=O)OCCOc1ccccc1 + [H] | 104.8 |
| silyl | CS(=O)(=O)OCC[SiH3] | [CH2]S(=O)(=O)OCC[SiH3] + [H] | 105.2 |
| amino | CS(=O)(=O)OCCN | [CH2]S(=O)(=O)OCCN + [H] | 104.6 |
| tert-butyl | CC(C)(C)CCOS(C)(=O)=O | [CH2]S(=O)(=O)OCCC(C)(C)C + [H] | 105.2 |
| nitro | CS(=O)(=O)OCC[N+](=O)[O-] | [CH2]S(=O)(=O)OCC[N+](=O)[O-] + [H] | 104.6 |
| acetamido | CC(=O)NCCOS(C)(=O)=O | [CH2]S(=O)(=O)OCCNC(C)=O + [H] | 105.2 |
| difluoromethyl | CS(=O)(=O)OCCC(F)F | [CH2]S(=O)(=O)OCCC(F)F + [H] | 105.3 |
| methylsulfinyl | CS(=O)CCOS(C)(=O)=O | [CH2]S(=O)(=O)OCCS(C)=O + [H] | 103.9 |
| methyl | CCCOS(C)(=O)=O | [CH2]S(=O)(=O)OCCC + [H] | 105.2 |
| carboxy | CS(=O)(=O)OCCC(=O)O | [CH2]S(=O)(=O)OCCC(=O)O + [H] | 104.4 |
| hydroxy | CS(=O)(=O)OCCO | [CH2]S(=O)(=O)OCCO + [H] | 105.0 |
| phenyl | CS(=O)(=O)OCCc1ccccc1 | [CH2]S(=O)(=O)OCCc1ccccc1 + [H] | 104.3 |
| chloro | CS(=O)(=O)OCCCl | [CH2]S(=O)(=O)OCCCl + [H] | 105.2 |
| 4-chlorophenyl | CS(=O)(=O)OCCc1ccc(Cl)cc1 | [CH2]S(=O)(=O)OCCc1ccc(Cl)cc1 + [H] | 104.4 |
| methoxycarbonyl | COC(=O)CCOS(C)(=O)=O | [CH2]S(=O)(=O)OCCC(=O)OC + [H] | 104.3 |
| acetoxy | CC(=O)OCCOS(C)(=O)=O | [CH2]S(=O)(=O)OCCOC(C)=O + [H] | 104.2 |

## Hydrolysis of the C(=O)-O bond with O

| substituent | molecule | product | reaction enthalpy (kcal/mol) |
| --- | --- | --- | --- |
| hydroxymethyl | O=C(CC(F)(F)F)OCCO | O=C(O)CC(F)(F)F + OCCO | 3.9 |
| acetamido | CC(=O)NCOC(=O)CC(F)(F)F | CC(=O)NCO + O=C(O)CC(F)(F)F | 3.0 |
| ethyl | CCCOC(=O)CC(F)(F)F | CCCO + O=C(O)CC(F)(F)F | 5.3 |
| nitro | O=C(CC(F)(F)F)OC[N+](=O)[O-] | O=C(O)CC(F)(F)F + O=[N+]([O-])CO | -0.9 |
| benzyl | O=C(CC(F)(F)F)OCCc1ccccc1 | O=C(O)CC(F)(F)F + OCCc1ccccc1 | 4.1 |
| acetyl | CC(=O)COC(=O)CC(F)(F)F | CC(=O)CO + O=C(O)CC(F)(F)F | 1.3 |
| vinyl | C=CCOC(=O)CC(F)(F)F | C=CCO + O=C(O)CC(F)(F)F | 4.2 |
| formyl | O=CCOC(=O)CC(F)(F)F | O=C(O)CC(F)(F)F + O=CCO | 0.7 |
| cyano | N#CCOC(=O)CC(F)(F)F | N#CCO + O=C(O)CC(F)(F)F | 1.4 |
| mercapto | O=C(CC(F)(F)F)OCS | O=C(O)CC(F)(F)F + OCS | 3.3 |
| trimethylsilyl | C[Si](C)(C)COC(=O)CC(F)(F)F | C[Si](C)(C)CO + O=C(O)CC(F)(F)F | 6.5 |
| phenyl | O=C(CC(F)(F)F)OCc1ccccc1 | O=C(O)CC(F)(F)F + OCc1ccccc1 | 4.8 |
| aminomethyl | NCCOC(=O)CC(F)(F)F | NCCO + O=C(O)CC(F)(F)F | 3.2 |
| cyclopropyl | O=C(CC(F)(F)F)OCC1CC1 | O=C(O)CC(F)(F)F + OCC1CC1 | 4.7 |
| trifluoromethyl | O=C(CC(F)(F)F)OCC(F)(F)F | O=C(O)CC(F)(F)F + OCC(F)(F)F | 1.4 |
| dimethylamino | CN(C)COC(=O)CC(F)(F)F | CN(C)CO + O=C(O)CC(F)(F)F | 4.8 |
| hydroxy | O=C(CC(F)(F)F)OCO | O=C(O)CC(F)(F)F + OCO | 3.4 |
| amino | NCOC(=O)CC(F)(F)F | NCO + O=C(O)CC(F)(F)F | 5.4 |
| H | COC(=O)CC(F)(F)F | CO + O=C(O)CC(F)(F)F | 5.3 |
| isopropyl | CC(C)COC(=O)CC(F)(F)F | CC(C)CO + O=C(O)CC(F)(F)F | 5.5 |